A distorted molecule: computed positions (Å) and forces (kcal/mol/Å, ±0.2); atoms in the order of the SMILES, hydrogens last

C=C[C@H](N)S/C=C\C#CC:

Energy above the relaxed shape: 87.0 kcal/mol

atom  x (Å)   y (Å)   z (Å)   Fx (kcal/mol/Å)  Fy (kcal/mol/Å)  Fz (kcal/mol/Å)
C1    0.486   2.226   -3.045  64.0             8.4              -42.6
C2    -0.062  2.146   -1.881  -126.5           22.1             -5.9
C3    0.419   1.992   -0.566  -67.6            32.1             44.4
N4    1.688   1.812   -0.626  262.6            -26.0            10.1
S5    -0.407  0.755   0.425   -37.0            1.6              23.9
C6    -0.169  -0.584  -0.588  37.8             -22.0            -61.1
C7    -0.371  -1.832  -0.117  37.0             -59.2            -80.4
C8    -0.741  -2.161  1.190   62.4             60.9             -208.3
C9    -1.095  -2.493  2.208   -75.5            -70.2            236.9
C10   -1.560  -2.793  3.566   45.1             -89.4            26.1
H11   1.624   2.171   -3.025  -37.2            0.8              -20.9
H12   -0.161  2.496   -3.904  24.3             -9.2             10.8
H13   -1.135  2.364   -1.848  -0.2             -7.5             -5.6
H14   0.218   2.943   -0.012  -3.7             -14.2            -6.7
H15   2.296   1.137   -1.121  -51.6            3.3              -19.8
H16   2.338   1.851   0.155   -30.1            18.6             18.3
H17   0.340   -0.429  -1.690  -37.2            -7.1             66.6
H18   -0.074  -2.786  -0.898  -23.4            64.4             54.5
H19   -1.284  -2.005  4.269   -18.2            -0.4             -3.1
H20   -0.898  -3.846  4.120   -38.4            69.8             -44.5
H21   -2.585  -3.226  3.558   13.4             23.3             7.4